Electron affinities of radicals, calculated (gas phase, 298.15 K, ±2 kJ/mol):

radical,anion,electron affinity (kJ/mol)
[CH2]C(=O)C1CCC(Br)CC1,[CH2-]C(=O)C1CCC(Br)CC1,210.1
CC(=O)[C]1CCC(Br)CC1,CC(=O)[C-]1CCC(Br)CC1,176.2
[CH2]C(=O)C1CCC(C(F)F)CC1,[CH2-]C(=O)C1CCC(C(F)F)CC1,206.1
CC(=O)[C]1CCC(C(F)F)CC1,CC(=O)[C-]1CCC(C(F)F)CC1,169.1